**Reaction energies, calculated (gas phase, 298.15 K, machine-learned potential, ±0.5 kcal/mol)**

{"reaction": "C=C=CCCC=C + methane (C) -> C=C=CC + 1-butene (C=CCC)", "heat_of_reaction_kcal_per_mol": 2.9}
{"reaction": "C=C=CCCC=C + hydrogen chloride (Cl) -> C=C=CCCCCCl", "heat_of_reaction_kcal_per_mol": -14.7}
{"reaction": "C=C=CCCC=C + chlorine (ClCl) -> C=C=CC(Cl)CC=C + hydrogen chloride (Cl)", "heat_of_reaction_kcal_per_mol": -30.3}
{"reaction": "C=C=CCCC=C + water (O) -> C=C=CCCC(C)O", "heat_of_reaction_kcal_per_mol": -12.3}
{"reaction": "C=C=CCCCl + hydrogen bromide (Br) -> C=C(Br)CCCCl", "heat_of_reaction_kcal_per_mol": -28.8}
{"reaction": "C=C=CCCCl + water (O) -> C=C=CCCO + hydrogen chloride (Cl)", "heat_of_reaction_kcal_per_mol": 6.3}
{"reaction": "C=C=CCCCl + methane (C) -> C=C=CCC + chloromethane (CCl)", "heat_of_reaction_kcal_per_mol": 4.2}
{"reaction": "C=C=CCCCl + methane (C) -> allene (C=C=C) + CCCCl", "heat_of_reaction_kcal_per_mol": 3.6}
{"reaction": "C=C=CCCF + bromine (BrBr) -> C=C(Br)C(Br)CCF", "heat_of_reaction_kcal_per_mol": -38.8}
{"reaction": "C=C=CCCF + hydrogen bromide (Br) -> C=CC(Br)CCF", "heat_of_reaction_kcal_per_mol": -28.0}
{"reaction": "C=C=CCCF + chlorine (ClCl) -> C=C=CC(Cl)CF + hydrogen chloride (Cl)", "heat_of_reaction_kcal_per_mol": -28.8}
{"reaction": "C=C=CCCF + methane (C) -> allene (C=C=C) + CCCF", "heat_of_reaction_kcal_per_mol": 3.5}
{"reaction": "C=C=CCCOC + hydrogen chloride (Cl) -> COCCC=CCCl", "heat_of_reaction_kcal_per_mol": -25.0}
{"reaction": "C=C=CCCOC + hydrogen ([H][H]) -> C=CCCCOC", "heat_of_reaction_kcal_per_mol": -39.2}
{"reaction": "C=C=CCCOC + chlorine (ClCl) -> C=C=CC(Cl)COC + hydrogen chloride (Cl)", "heat_of_reaction_kcal_per_mol": -29.2}
{"reaction": "C=C=CCCOC + bromine (BrBr) -> COCCC=C(Br)CBr", "heat_of_reaction_kcal_per_mol": -38.8}
{"reaction": "C=C=CCN(C)C + hydrogen bromide (Br) -> C=CC(Br)CN(C)C", "heat_of_reaction_kcal_per_mol": -26.0}
{"reaction": "C=C=CCN(C)C + 1,3-butadiene (C=CC=C) -> C=C1CC=CCC1CN(C)C", "heat_of_reaction_kcal_per_mol": -50.9}
{"reaction": "C=C=CCN(C)C + methane (C) -> allene (C=C=C) + CCN(C)C", "heat_of_reaction_kcal_per_mol": 4.5}
{"reaction": "C=C=CCN(C)C + hydrogen ([H][H]) -> C=CCCN(C)C", "heat_of_reaction_kcal_per_mol": -38.2}
{"reaction": "C=C=CCNC(C)=O + hydrogen ([H][H]) -> CC=CCNC(C)=O", "heat_of_reaction_kcal_per_mol": -41.3}
{"reaction": "C=C=CCNC(C)=O + bromine (BrBr) -> C=C(Br)C(Br)CNC(C)=O", "heat_of_reaction_kcal_per_mol": -40.4}
{"reaction": "C=C=CCNC(C)=O + water (O) -> C=C=CCN + acetic acid (CC(=O)O)", "heat_of_reaction_kcal_per_mol": 5.1}
{"reaction": "C=C=CCNC(C)=O + bromine (BrBr) -> CC(=O)NCC=C(Br)CBr", "heat_of_reaction_kcal_per_mol": -38.3}
{"reaction": "C=C=CCOC(C)=O + water (O) -> C=C=CCO + acetic acid (CC(=O)O)", "heat_of_reaction_kcal_per_mol": 3.7}
{"reaction": "C=C=CCOC(C)=O + 1,3-butadiene (C=CC=C) -> CC(=O)OCC=C1CC=CCC1", "heat_of_reaction_kcal_per_mol": -51.7}
{"reaction": "C=C=CCOC(C)=O + water (O) -> C=CC(O)COC(C)=O", "heat_of_reaction_kcal_per_mol": -21.7}
{"reaction": "C=C=CCOC(C)=O + hydrogen ([H][H]) -> CC=CCOC(C)=O", "heat_of_reaction_kcal_per_mol": -41.5}
{"reaction": "C=C=CCOC(F)(F)F + hydrogen chloride (Cl) -> C=C(Cl)CCOC(F)(F)F", "heat_of_reaction_kcal_per_mol": -27.5}
{"reaction": "C=C=CCOC(F)(F)F + hydrogen ([H][H]) -> C=CCCOC(F)(F)F", "heat_of_reaction_kcal_per_mol": -40.5}
{"reaction": "C=C=CCOC(F)(F)F + hydrogen chloride (Cl) -> FC(F)(F)OCC=CCCl", "heat_of_reaction_kcal_per_mol": -24.4}
{"reaction": "C=C=CCOC(F)(F)F + water (O) -> C=CC(O)COC(F)(F)F", "heat_of_reaction_kcal_per_mol": -21.5}